**Geometry, computed (isolated molecules, Å, at the energy minimum)**

**C=C/C=C(\COC)C(=O)C=O, C8H10O3**

21
C=C/C=C(\COC)C(=O)C=O
C -1.6999 1.0890 2.6412
C -0.7869 0.4392 1.9055
C -0.3960 0.9148 0.5948
C 0.5354 0.3192 -0.1857
C 1.2725 -0.9258 0.2562
O 0.4271 -2.0511 0.4020
C -0.0658 -2.5122 -0.8395
C 0.8174 0.8190 -1.5374
O 1.4978 0.2043 -2.3432
C 0.3006 2.1628 -2.0598
O -0.0365 3.1044 -1.3890
H -2.1757 1.9883 2.2730
H -1.9884 0.7349 3.6196
H -0.3348 -0.4692 2.2787
H -0.8951 1.8054 0.2380
H 1.7155 -0.7599 1.2366
H 2.0714 -1.1404 -0.4565
H 0.7538 -2.7673 -1.5161
H -0.6975 -1.7621 -1.3231
H -0.6604 -3.3972 -0.6346
H 0.3456 2.2038 -3.1608

Rotational constants (GHz): 1.133, 0.976, 0.572

**CC(C)(C)c1cc(O)ccc1C(=O)S(=O)(=O)[C@@H]1CCCCCS1, C17H24O4S2**

47
CC(C)(C)c1cc(O)ccc1C(=O)S(=O)(=O)[C@@H]1CCCCCS1
C 0.4820 -4.6805 -1.9530
C 0.0234 -3.5151 -1.0696
C -1.1261 -2.8279 -1.8177
C -0.4733 -4.1165 0.2524
C 1.1702 -2.5326 -0.7998
C 2.4783 -2.9097 -1.1002
C 3.5677 -2.0672 -0.8940
O 4.8370 -2.4566 -1.1795
C 3.3853 -0.7856 -0.3993
C 2.0970 -0.3728 -0.1200
C 0.9977 -1.2257 -0.2853
C -0.2806 -0.6588 0.1862
O -1.0570 -1.1106 0.9840
S -0.8397 0.9502 -0.5968
O -1.8791 0.5629 -1.5120
O 0.2574 1.7442 -1.0779
C -1.5762 1.7851 0.8188
C -2.2473 3.0571 0.2988
C -2.6174 4.0763 1.3817
C -1.5593 5.1621 1.5822
C -0.2846 4.7399 2.3032
C 0.4461 3.5467 1.6985
S -0.3231 1.9562 2.0990
H -0.3803 -5.3109 -2.1670
H 1.2234 -5.3074 -1.4577
H 0.8895 -4.3338 -2.9031
H -0.7657 -2.3596 -2.7340
H -1.6372 -2.0708 -1.2316
H -1.8703 -3.5768 -2.0906
H -0.8583 -3.3560 0.9244
H -1.2686 -4.8342 0.0450
H 0.3377 -4.6454 0.7553
H 2.6730 -3.8877 -1.5162
H 4.8233 -3.3558 -1.5157
H 4.2341 -0.1353 -0.2528
H 1.9287 0.6247 0.2583
H -2.3089 1.0867 1.2206
H -1.5926 3.5338 -0.4337
H -3.1358 2.7380 -0.2459
H -3.5425 4.5657 1.0751
H -2.8295 3.5696 2.3259
H -1.2978 5.5649 0.5993
H -2.0032 5.9870 2.1424
H 0.4022 5.5902 2.3093
H -0.5104 4.5094 3.3464
H 0.5666 3.6189 0.6179
H 1.4443 3.4636 2.1288

Rotational constants (GHz): 0.439, 0.135, 0.116

**CSc1cc[nH]c1/N=C\c1cnccc1S(C)(=O)=O, C12H13N3O2S2**

32
CSc1cc[nH]c1/N=C\c1cnccc1S(C)(=O)=O
C -2.8108 -1.5423 0.5941
S -1.1999 -1.1866 -0.1466
C -0.1478 -1.6594 1.1638
C -0.0062 -2.9714 1.7026
C 0.8745 -2.8985 2.7500
N 1.2696 -1.5939 2.8735
C 0.6788 -0.8259 1.9085
N 0.9163 0.5384 1.9505
C 1.0690 1.2586 0.9015
C 1.2138 0.8141 -0.5048
C 2.0191 -0.2902 -0.8102
N 2.2618 -0.7305 -2.0418
C 1.6927 -0.0721 -3.0541
C 0.8956 1.0525 -2.8820
C 0.6675 1.5046 -1.5915
S -0.3260 2.9698 -1.4043
C -1.7863 2.3987 -0.5995
O -0.6859 3.4085 -2.7188
O 0.3604 3.8587 -0.5128
H -2.8948 -2.5947 0.8505
H -3.5603 -1.2966 -0.1558
H -2.9637 -0.9295 1.4789
H -0.5020 -3.8576 1.3464
H 1.2566 -3.6613 3.4032
H 1.9044 -1.2217 3.5559
H 1.1591 2.3271 1.0652
H 2.4982 -0.8347 -0.0068
H 1.8896 -0.4550 -4.0463
H 0.4650 1.5760 -3.7224
H -2.3956 3.2882 -0.4512
H -2.2872 1.6850 -1.2470
H -1.5255 1.9418 0.3512

Rotational constants (GHz): 0.543, 0.237, 0.225

**C=C[C@@H]1[C@@H](B(O)O)CC[C@@H](Cl)N1C(=O)OC, C9H15BClNO4**

31
C=C[C@@H]1[C@@H](B(O)O)CC[C@@H](Cl)N1C(=O)OC
C 1.6160 -0.6204 -2.5456
C 1.0374 -1.0355 -1.4203
C -0.0592 -0.3305 -0.6594
C -0.2979 1.1303 -1.0507
B -1.7198 1.6352 -0.5541
O -2.6687 0.7012 -0.2688
O -2.0996 2.9468 -0.5365
C 0.8981 2.0330 -0.6721
C 1.7184 1.4436 0.4790
C 0.8594 0.6651 1.4471
Cl -0.3467 1.8246 2.2147
N 0.2076 -0.4088 0.7874
C -0.1867 -1.4671 1.5602
O -0.0156 -1.5405 2.7550
O -0.7655 -2.4282 0.8189
C -1.2110 -3.5514 1.5845
H 1.3565 0.3169 -3.0180
H 2.3699 -1.2221 -3.0320
H 1.3313 -1.9892 -0.9949
H -0.9825 -0.8809 -0.8250
H -0.4034 1.1378 -2.1425
H -3.5008 1.1104 -0.0212
H -1.3845 3.5615 -0.6975
H 1.5600 2.1834 -1.5241
H 0.5477 3.0222 -0.3728
H 2.4595 0.7439 0.0880
H 2.2469 2.2251 1.0202
H 1.4051 0.2835 2.3014
H -0.3706 -4.0285 2.0813
H -1.9352 -3.2367 2.3305
H -1.6662 -4.2246 0.8673

Rotational constants (GHz): 0.579, 0.426, 0.372

**C=C[C@@H]1[C@@H](B(O)O)CC[C@H](Cl)N1C(=O)OC, C9H15BClNO4**

31
C=C[C@@H]1[C@@H](B(O)O)CC[C@H](Cl)N1C(=O)OC
C -1.2830 -1.9433 2.2028
C -0.2655 -1.2225 1.7352
C -0.0840 -0.9509 0.2661
C 1.3129 -1.3331 -0.2427
B 1.3851 -1.4935 -1.8267
O 2.3730 -2.2200 -2.4238
O 0.5085 -0.9026 -2.6805
C 2.3559 -0.3118 0.2418
C 1.9869 1.0737 -0.2637
C 0.5898 1.4826 0.1626
Cl 0.6301 1.9647 1.9324
N -0.3768 0.4597 -0.0927
C -1.7233 0.7824 -0.1501
O -2.6104 -0.0351 -0.1851
O -1.9170 2.1069 -0.2117
C -3.2958 2.4872 -0.2919
H -2.0424 -2.3325 1.5379
H -1.3879 -2.1455 3.2591
H 0.4701 -0.8157 2.4172
H -0.8361 -1.5333 -0.2636
H 1.5449 -2.3036 0.2076
H 2.9516 -2.6521 -1.7968
H -0.1359 -0.3658 -2.2135
H 3.3494 -0.5786 -0.1208
H 2.4082 -0.3006 1.3321
H 2.6864 1.8284 0.0889
H 2.0045 1.0881 -1.3571
H 0.2752 2.3912 -0.3319
H -3.7536 2.0652 -1.1820
H -3.8303 2.1404 0.5876
H -3.2904 3.5698 -0.3366

Rotational constants (GHz): 0.609, 0.378, 0.345